Bond lengths and angles (calculated, gas phase, atoms numbered as in the SMILES, hydrogens last)

C#Cc1cc(S)cc(C#Cc2ncncn2)c1

bond,length (Å)
C1#C2,1.207
C2-C3,1.431
C3:C4,1.397
C4:C5,1.394
C5-S6,1.761
C5:C7,1.391
C7:C8,1.398
C8-C9,1.426
C9#C10,1.209
C10-C11,1.429
C11:N12,1.339
N12:C13,1.329
C13:N14,1.332
N14:C15,1.332
C15:N16,1.329
C8:C17,1.395
C17:C3,1.395
N16:C11,1.339
C1-H18,1.062
C4-H19,1.081
S6-H20,1.336
C7-H21,1.081
C13-H22,1.082
C15-H23,1.082
C17-H24,1.079

angle,value (degrees)
C1-C2-C3,180.0
C2-C3-C4,119.9
C2-C3-C17,120.1
C4-C3-C17,120.0
C3-C4-C5,120.3
C4-C5-S6,117.5
C4-C5-C7,119.8
S6-C5-C7,122.7
C5-C7-C8,119.9
C7-C8-C9,119.6
C7-C8-C17,120.4
C9-C8-C17,120.1
C8-C9-C10,179.6
C9-C10-C11,179.5

C=Cc1cccc(CN)c1

bond,length (Å)
C1=C2,1.336
C2-C3,1.469
C3:C4,1.398
C4:C5,1.389
C5:C6,1.390
C6:C7,1.395
C7-C8,1.508
C8-N9,1.462
C7:C10,1.391
C10:C3,1.398
C1-H11,1.080
C1-H12,1.081
C2-H13,1.084
C4-H14,1.082
C5-H15,1.081
C6-H16,1.082
C8-H17,1.095
C8-H18,1.092
N9-H19,1.012
N9-H20,1.011
C10-H21,1.081

angle,value (degrees)
C1-C2-C3,126.6
C2-C3-C4,118.8
C2-C3-C10,122.6
C4-C3-C10,118.6
C3-C4-C5,120.7
C4-C5-C6,120.0
C5-C6-C7,120.3
C6-C7-C8,120.4
C6-C7-C10,119.3
C8-C7-C10,120.4
C7-C8-N9,111.2
C7-C10-C3,121.2

C=C[C@H](CC(=O)O)S/C=C\C#CC

bond,length (Å)
C1=C2,1.333
C2-C3,1.497
C3-C4,1.526
C4-C5,1.506
C5=O6,1.202
C5-O7,1.350
C3-S8,1.827
S8-C9,1.741
C9=C10,1.345
C10-C11,1.421
C11#C12,1.210
C12-C13,1.458
C1-H14,1.081
C1-H15,1.080
C2-H16,1.083
C3-H17,1.091
C4-H18,1.090
C4-H19,1.087
O7-H20,0.965
C9-H21,1.082
C10-H22,1.081
C13-H23,1.088
C13-H24,1.089
C13-H25,1.088

angle,value (degrees)
C1-C2-C3,125.7
C2-C3-C4,115.1
C2-C3-S8,110.6
C4-C3-S8,111.2
C3-C4-C5,113.3
C4-C5-O6,125.6
C4-C5-O7,111.8
O6-C5-O7,122.6
C3-S8-C9,100.6
S8-C9-C10,122.7
C9-C10-C11,123.0
C10-C11-C12,178.6
C11-C12-C13,179.6